Isomers (calculated, gas phase, 298.15 K)

C6H10N2O3 (±0.2 kcal/mol):

isomer: relative enthalpy (kcal/mol)
CC(=O)N[C@H]1C[C@H]([N+](=O)[O-])C1: 0.0
CC(=O)N[C@H]1C[C@@H]([N+](=O)[O-])C1: 0.0

C12H20N2S (±0.2 kcal/mol):

C(=N\C1CC1)/N1CS[C@@H]2CCCC[C@H]2C1: 0.0
C(=N/C1CC1)/N1CS[C@@H]2CCCC[C@H]2C1: 7.1
C(=N/C1CC1)/N1CS[C@@H]2CCCC[C@@H]2C1: 13.6
C(=N\C1CC1)/N1CS[C@@H]2CCCC[C@@H]2C1: 3.3

C13H14N2O (±0.7 kcal/mol):

CC(=O)Cc1ccc(-c2ccc(N)cc2)[nH]1: 20.7
Nc1ccc(-c2cc(C3CCC3)no2)cc1: 66.8
CN(C)c1cc(O)cc(-c2ccccc2)n1: 25.9
CC(=O)c1ncnc2cccc(C(C)C)c12: 25.7
CC(=O)Nc1cccc2ccc(CN)cc12: 9.2
N#Cc1ccc([C@@H](CC2CCC2)N=O)cc1: 99.0
COCc1cccnc1-c1ccc(N)cc1: 36.6
C=CCc1cc(-c2ccc(OC)cc2)[nH]n1: 57.1
CC(C)c1coc(/C=C/c2cccnn2)c1: 69.8
CCc1ccc2ccc(NC(C)=O)nc2c1: 0.0

C8H11NO4 (±0.2 kcal/mol):

C=CC/C=N/OC(=O)COC(C)=O: 0.0
C=CC/C=N\OC(=O)COC(C)=O: 0.4